## Isomers, calculated (gas phase, 298.15 K)

### C5H10N2O4 (±0.5 kcal/mol)

isomer	ΔH relative to the lowest isomer listed (kcal/mol)
COCN(NC(C)=O)C(=O)O	0.5
COCN(C)C(=O)C[N+](=O)[O-]	68.3
COC(=O)[C@]1(O)OCN[C@@H]1N	0.0

### C10H11BrO2 (±0.6 kcal/mol)

isomer	ΔH relative to the lowest isomer listed (kcal/mol)
Cc1ccc(C[C@H](Br)C(=O)O)cc1	0.2
CC(=O)Oc1cccc(CCBr)c1	8.4
COc1ccc(CC(=O)CBr)cc1	29.1
O=C(O)[C@H](CBr)Cc1ccccc1	0.0
CCOc1ccc(Br)c(C(C)=O)c1	26.7
COc1ccc(C[C@H](Br)C=O)cc1	33.0

### C8H14O3 (±0.2 kcal/mol)

isomer	ΔH relative to the lowest isomer listed (kcal/mol)
O=CC[C@H](O)[C@@H](O)C1CCC1	2.3
O=CC[C@H](O)[C@H](O)C1CCC1	0.0

### C9H15NO2 (±0.2 kcal/mol)

isomer	ΔH relative to the lowest isomer listed (kcal/mol)
C=C(C)/C(O)=C/C(=O)CN(C)C	0.0
C=C(C)/C(O)=C\C(=O)CN(C)C	13.9

### C5H10O2S (±0.4 kcal/mol)

isomer	ΔH relative to the lowest isomer listed (kcal/mol)
CCOC(=O)CSC	2.3
CCCOC(=O)CS	1.9
CCCC(=O)OCS	0.0
CCC(=O)OCSC	2.3

### C8H15O3P (±0.2 kcal/mol)

isomer	ΔH relative to the lowest isomer listed (kcal/mol)
C=CC/C=C\CP(=O)(OC)OC	0.4
C=CC/C=C/CP(=O)(OC)OC	0.0

### C12H20N4O3 (±0.3 kcal/mol)

isomer	ΔH relative to the lowest isomer listed (kcal/mol)
CN[C@H]1C[C@H](NC(=O)[C@H]2CC[C@H](C#N)O[C@@H]2N)CO1	0.5
CN[C@H]1C[C@@H](NC(=O)[C@H]2CC[C@H](C#N)O[C@H]2N)CO1	0.0
CN[C@H]1C[C@H](NC(=O)[C@@H]2CC[C@H](C#N)O[C@@H]2N)CO1	1.4
CN[C@H]1C[C@H](NC(=O)[C@H]2CC[C@@H](C#N)O[C@@H]2N)CO1	1.4

### C9H12O6 (±0.7 kcal/mol)

isomer	ΔH relative to the lowest isomer listed (kcal/mol)
C=C[C@H](CC(=O)O)OC(=O)CCC(=O)O	6.1
C=C[C@H](OC(C)=O)OC(=O)CCC(=O)O	12.7
COC(=O)CC(=O)OC(=O)CCC(C)=O	12.3
CC(=O)CCC(=O)OC(=O)CCC(=O)O	0.0